Geometry, computed (isolated molecules, Å, at the energy minimum)

CS[C@H]1Nc2c(CC[C@H](N)[C@H]3N[C@H]3C(=O)O)cc(Cl)cc21, C14H18ClN3O2S

39
CS[C@H]1Nc2c(CC[C@H](N)[C@H]3N[C@H]3C(=O)O)cc(Cl)cc21
N -0.94 3.76 0.29
H -1.52 1.26 -1.26
C -0.86 2.03 -1.68
H -0.36 -1.47 -3.10
H -2.33 3.42 -2.03
C -0.67 -3.29 -0.23
H 1.25 -2.53 4.72
C -0.47 2.51 0.89
H -2.03 2.46 -3.30
H 0.80 2.17 -2.99
O -2.71 1.73 0.95
H 2.15 -0.73 1.39
C 0.52 -0.82 -1.25
H 1.98 0.15 -2.44
H -0.26 0.83 -3.35
H 0.78 3.17 -0.79
H -1.94 3.63 0.16
C 0.62 -2.12 1.92
C 0.22 1.37 -2.53
C -0.79 -2.87 -1.56
H 2.89 -3.19 4.63
C 2.16 -2.55 4.13
H -1.12 -4.20 0.12
C 0.64 -1.26 0.06
H 0.34 2.60 1.60
Cl -1.69 -3.87 -2.66
C -1.56 1.54 1.24
H 1.62 0.97 -0.94
C 0.09 -2.43 0.54
C 1.16 0.43 -1.77
N 1.14 -0.80 1.34
O -1.19 0.47 1.95
C -0.22 -1.70 -2.06
H -0.12 -1.93 2.69
H -0.22 0.31 1.87
N -1.58 2.97 -2.54
H 2.58 -1.54 4.05
C -0.22 2.81 -0.55
S 1.86 -3.26 2.50

Rotational constants (GHz): 0.294, 0.201, 0.143

CS[C@H]1Nc2c(CC[C@@H](N)[C@H]3N[C@H]3C(=O)O)cc(Cl)cc21, C14H18ClN3O2S

39
CS[C@H]1Nc2c(CC[C@@H](N)[C@H]3N[C@H]3C(=O)O)cc(Cl)cc21
H -1.57 -2.82 4.02
H 2.40 1.88 0.27
C 1.60 1.24 -0.11
H -0.20 4.61 0.78
C -0.42 3.77 0.14
C -1.99 -1.68 0.53
Cl 1.56 -5.13 -1.71
H -1.32 0.29 0.12
O -2.28 2.27 0.22
C 1.69 -2.53 -1.03
H 0.87 1.14 0.70
C 0.60 3.38 -0.87
C -0.85 -2.48 -0.08
H 2.70 -2.60 -1.42
C -1.25 -2.59 3.00
H -2.80 -1.48 -0.16
S -2.74 -2.23 2.06
C 2.20 -0.13 -0.43
C 0.90 -3.67 -1.05
H 2.76 -0.07 -1.37
N -0.62 4.08 -1.28
H 1.74 2.07 -2.06
H -0.52 1.67 -2.66
C 1.25 -1.30 -0.50
H -1.54 1.79 2.33
H -0.60 -1.73 3.01
H 2.94 -0.36 0.34
N -0.20 1.24 -1.80
O -0.96 2.49 2.02
C -1.33 2.77 0.76
N -1.02 -0.52 0.65
C 0.96 1.96 -1.29
H -0.73 -3.45 2.59
H 1.47 4.03 -0.88
C -0.05 -1.34 -0.03
H -1.29 3.40 -1.61
H -1.02 -4.59 -0.59
C -0.42 -3.69 -0.56
H 0.07 0.29 -2.04

Rotational constants (GHz): 0.380, 0.175, 0.133